Bonds broken and formed, computed (isolated molecules, 298.15 K, bond dissociation enthalpies in kJ/mol, from a machine-learned potential, ±1.9 kJ/mol)

Cc1nnc[nH]1 + hydrogen peroxide (OO) -> water (O) + OCc1nnc[nH]1
Broken: H-C in Cc1nnc[nH]1 386, O-O in hydrogen peroxide (OO) 210
Formed: H-O in water (O) 496, C-O in OCc1nnc[nH]1 350
ΔH = 596 - 846 = -250 kJ/mol